**Conformers, computed (isolated molecules, atoms numbered as in the SMILES, hydrogens last, ±0.1 kcal/mol)**

**FC(F)(F)[C@@H]1C[C@H]2[C@@H]3CCC[C@@H]3CCO[C@@H]2C1**

conformer: shape; relative energy (kcal/mol)
1: F1-C2-C5-C6 59°; 0.00
2: F1-C2-C5-C6 -179°; 1.34
3: F1-C2-C5-C6 -61°; 3.47

**FC(F)(F)[C@@H]1C[C@H]2[C@@H]3CCC[C@@H]3CCO[C@H]2C1**

1: F1-C2-C5-C6 57°; 0.00
2: F1-C2-C5-C6 179°; 0.50
3: F1-C2-C5-C6 -64°; 2.17
4: F1-C2-C5-C6 -177°; 3.39
5: F1-C2-C5-C6 -180°; 4.16

**FC(F)(F)[C@@H]1CC[C@@H](/C=N/c2ccccn2)[C@H]2CNC[C@H]21**

conformer: shape | relative energy (kcal/mol)
1: F1-C2-C5-C6 68°; C7-C8-C9-N10 10°; C9-N10-C11-C12 145°; C2 on C5 axial; C9 on C8 axial; C18 on C17 equatorial; C20 on C21 axial | 0.00
2: F1-C2-C5-C6 -174°; C7-C8-C9-N10 5°; C9-N10-C11-C12 150°; C2 on C5 equatorial; C9 on C8 equatorial; C18 on C17 axial; C20 on C21 equatorial | 0.37
3: F1-C2-C5-C6 -176°; C7-C8-C9-N10 136°; C9-N10-C11-C12 -152°; C2 on C5 equatorial; C9 on C8 equatorial; C18 on C17 axial; C20 on C21 equatorial | 1.18
4: F1-C2-C5-C6 64°; C7-C8-C9-N10 -127°; C9-N10-C11-C12 -155°; C2 on C5 equatorial; C9 on C8 equatorial; C18 on C17 axial; C20 on C21 equatorial | 1.19
5: F1-C2-C5-C6 60°; C7-C8-C9-N10 0°; C9-N10-C11-C12 -163°; C2 on C5 equatorial; C9 on C8 equatorial; C18 on C17 axial; C20 on C21 equatorial | 1.40

**FC(F)(F)[C@@H]1CC[C@@H](/C=N\c2ccccn2)[C@@H]2CNC[C@H]21**

1: F1-C2-C5-C6 -175°; C7-C8-C9-N10 -108°; C9-N10-C11-C12 -126°; C2 on C5 equatorial; C9 on C8 equatorial; C18 on C17 equatorial; C20 on C21 equatorial | 0.00
2: F1-C2-C5-C6 65°; C7-C8-C9-N10 -110°; C9-N10-C11-C12 -124°; C2 on C5 equatorial; C9 on C8 equatorial; C18 on C17 equatorial; C20 on C21 equatorial | 0.26
3: F1-C2-C5-C6 -55°; C7-C8-C9-N10 -116°; C9-N10-C11-C12 122°; C2 on C5 equatorial; C9 on C8 equatorial; C18 on C17 equatorial; C20 on C21 equatorial | 0.42

**FC(F)(F)[C@H]1CC[C@@H](Nc2nnc[nH]2)CC1**

1: F1-C2-C5-C6 58°; C7-C8-N9-C10 -163°; C8-N9-C10-N11 -5°; C2 on C5 equatorial; N9 on C8 axial | 0.00
2: F1-C2-C5-C6 -62°; C7-C8-N9-C10 -55°; C8-N9-C10-N11 120°; C2 on C5 equatorial; N9 on C8 axial | 0.76
3: F1-C2-C5-C6 -62°; C7-C8-N9-C10 -94°; C8-N9-C10-N11 -145°; C2 on C5 equatorial; N9 on C8 axial | 2.04
4: F1-C2-C5-C6 59°; C7-C8-N9-C10 91°; C8-N9-C10-N11 -99°; C2 on C5 equatorial; N9 on C8 axial | 4.30
5: F1-C2-C5-C6 -178°; C7-C8-N9-C10 -169°; C8-N9-C10-N11 10° | 4.78

**FC(F)(F)[C@H]1CC[C@H](Nc2nnc[nH]2)CC1**

1: F1-C2-C5-C6 -62°; C7-C8-N9-C10 71°; C8-N9-C10-N11 10°; C2 on C5 equatorial; N9 on C8 equatorial | 0.00
2: F1-C2-C5-C6 58°; C7-C8-N9-C10 177°; C8-N9-C10-N11 123°; C2 on C5 equatorial; N9 on C8 equatorial | 0.62
3: F1-C2-C5-C6 58°; C7-C8-N9-C10 -67°; C8-N9-C10-N11 7°; C2 on C5 equatorial; N9 on C8 equatorial | 1.29
4: F1-C2-C5-C6 59°; C7-C8-N9-C10 -56°; C8-N9-C10-N11 101°; C2 on C5 equatorial; N9 on C8 equatorial | 1.83
5: F1-C2-C5-C6 -63°; C7-C8-N9-C10 144°; C8-N9-C10-N11 -143°; C2 on C5 equatorial; N9 on C8 equatorial | 2.05